# Calculated conformers of CS(=O)(=O)[C@H]1C[C@H]2[C@@H](CCN1)CN[C@H]2OC(F)(F)F (gas phase, atoms numbered as in the SMILES, hydrogens last, ±0.4 kJ/mol)

| conformer | shape | relative energy (kJ/mol) |
| --- | --- | --- |
| 1 | C1-S2-C5-C6 170°; N13-C14-O15-C16 -93°; C14-O15-C16-F17 -65° | 0.0 |
| 2 | C1-S2-C5-C6 177°; N13-C14-O15-C16 -90°; C14-O15-C16-F17 175° | 10.0 |
| 3 | C1-S2-C5-C6 170°; N13-C14-O15-C16 -60°; C14-O15-C16-F17 -37° | 15.7 |
| 4 | C1-S2-C5-C6 170°; N13-C14-O15-C16 -96°; C14-O15-C16-F17 57° | 17.1 |
| 5 | C1-S2-C5-C6 52°; N13-C14-O15-C16 -90°; C14-O15-C16-F17 172° | 19.7 |